Calculated positions (nm) and forces (kJ/mol/nm, ±9), one bond to hydrogen stretched or pressed. Atoms in the order of the SMILES, hydrogens last

molecule,bond,relaxed length (nm),length (nm),"force on H, away from its neighbour (kJ/mol/nm)",energy above the relaxed shape (kJ/mol)
CN(C)CCCc1ccc([N+](=O)[O-])cc1,C3–H20,0.1102,0.1211,-2317,14.2
C/N=C(\CBr)OC,C1–H10,0.1093,0.1421,-4168,93.6
CC(C)CNC(=O)COS(=O)(=O)O,N5–H23,0.1005,0.0885,7939,42.0
CO/C=C/C=C/c1ccncc1,C1–H14,0.1092,0.1201,-2514,15.3
C[S@](=O)[C@@H](O)/C=C/C(N)=O,C1–H11,0.1088,0.1001,3639,14.6
O=N[C@H](CCO)Cc1cccs1,C3–H13,0.1094,0.0962,6039,34.7

## CN(C)CCCc1ccc([N+](=O)[O-])cc1

atom,x (nm),y (nm),z (nm),Fx (kJ/mol/nm),Fy (kJ/mol/nm),Fz (kJ/mol/nm)
C1,0.1987,-0.1438,0.2507,41,7,-4
N2,0.0978,-0.1415,0.1463,-130,-198,93
C3,0.0444,-0.2750,0.1264,-838,-574,1680
C4,-0.0105,-0.0498,0.1790,-14,29,-19
C5,0.0325,0.0962,0.1819,21,-16,-12
C6,0.1036,0.1409,0.0537,-19,17,-1
C7,0.0169,0.1243,-0.0679,7,-5,0
C8,0.0267,0.0101,-0.1476,-11,18,-6
C9,-0.0562,-0.0076,-0.2575,-22,2,-13
C10,-0.1498,0.0906,-0.2864,15,-23,6
N11,-0.2383,0.0724,-0.4019,20,-25,-20
O12,-0.3208,0.1598,-0.4244,-12,9,-4
O13,-0.2244,-0.0290,-0.4688,-6,20,18
C14,-0.1624,0.2053,-0.2097,-19,32,5
C15,-0.0783,0.2211,-0.1005,-3,8,15
H16,0.2756,-0.2164,0.2249,3,-1,1
H17,0.1563,-0.1716,0.3485,-15,-4,-10
H18,0.2462,-0.0464,0.2604,-6,-2,-7
H19,-0.0289,-0.2736,0.0459,-51,-18,94
H20,-0.0094,-0.3181,0.2260,1023,806,-1916
H21,0.1248,-0.3431,0.0990,-34,-28,100
H22,-0.0878,-0.0626,0.1029,3,0,9
H23,-0.0562,-0.0761,0.2759,14,-16,-5
H24,-0.0568,0.1571,0.1973,-12,7,0
H25,0.0978,0.1151,0.2672,2,5,1
H26,0.1948,0.0827,0.0412,7,-7,-2
H27,0.1321,0.2458,0.0638,2,-5,1
H28,0.0994,-0.0656,-0.1216,12,-14,1
H29,-0.0499,-0.0952,-0.3201,4,6,5
H30,-0.2363,0.2794,-0.2360,18,-20,2
H31,-0.0866,0.3103,-0.0396,0,-8,-11

## C/N=C(\CBr)OC

atom,x (nm),y (nm),z (nm),Fx (kJ/mol/nm),Fy (kJ/mol/nm),Fz (kJ/mol/nm)
C1,0.1092,-0.0655,0.1580,1915,-1639,-2048
N2,-0.0127,-0.0340,0.0850,419,-237,142
C3,-0.0019,0.0246,-0.0266,-13,88,-164
C4,0.1233,0.0701,-0.0948,7,-29,-3
Br5,0.1949,-0.0745,-0.2040,-15,13,-16
O6,-0.1096,0.0544,-0.1017,65,-5,56
C7,-0.2342,0.0083,-0.0501,-55,8,-6
H8,0.0833,-0.1270,0.2437,165,-190,-190
H9,0.1579,0.0248,0.1954,187,-91,-187
H10,0.2025,-0.1372,0.0784,-2684,2102,2400
H11,0.1031,0.1521,-0.1625,-8,-5,1
H12,0.2012,0.0956,-0.0240,-6,-12,2
H13,-0.3082,0.0360,-0.1245,15,-4,19
H14,-0.2559,0.0556,0.0454,4,-2,-3
H15,-0.2317,-0.0995,-0.0359,2,2,-3

## CC(C)CNC(=O)COS(=O)(=O)O

atom,x (nm),y (nm),z (nm),Fx (kJ/mol/nm),Fy (kJ/mol/nm),Fz (kJ/mol/nm)
C1,-0.0428,0.1873,-0.0346,-17,-35,9
C2,0.0196,0.1378,-0.1645,11,-5,18
C3,-0.0469,0.2023,-0.2854,-1,10,-3
C4,0.0095,-0.0139,-0.1773,-83,-39,14
N5,0.0801,-0.0845,-0.0715,-7764,-341,-41
C6,0.0183,-0.1367,0.0353,-201,-3,-53
O7,-0.1038,-0.1381,0.0484,83,-1,14
C8,0.1128,-0.1980,0.1380,-9,4,4
O9,0.0470,-0.2372,0.2574,0,12,-8
S10,-0.0201,-0.1218,0.3452,-5,-20,4
O11,-0.0115,-0.1621,0.4797,-1,12,-14
O12,0.0355,0.0013,0.3003,-2,-1,1
O13,-0.1680,-0.1339,0.3019,13,5,-17
H14,0.0040,0.1431,0.0533,-4,10,-9
H15,-0.0333,0.2954,-0.0268,8,19,1
H16,-0.1490,0.1623,-0.0318,12,3,-1
H17,0.1259,0.1643,-0.1650,-9,9,2
H18,-0.0383,0.3107,-0.2806,-6,1,0
H19,-0.0017,0.1689,-0.3788,3,-7,-9
H20,-0.1531,0.1773,-0.2883,5,-1,2
H21,-0.0947,-0.0453,-0.1720,10,12,-12
H22,0.0501,-0.0466,-0.2731,8,1,0
H23,0.1685,-0.0803,-0.0703,7931,355,76
H24,0.1546,-0.2900,0.0976,3,-5,-5
H25,0.1931,-0.1279,0.1603,13,5,5
H26,-0.1675,-0.1348,0.2024,0,-2,25

## CO/C=C/C=C/c1ccncc1

atom,x (nm),y (nm),z (nm),Fx (kJ/mol/nm),Fy (kJ/mol/nm),Fz (kJ/mol/nm)
C1,-0.4191,-0.0065,-0.2141,1386,-1207,-1249
O2,-0.3621,0.1221,-0.1973,-37,-163,-49
C3,-0.2426,0.1260,-0.1356,44,16,27
C4,-0.1710,0.0226,-0.0881,9,8,3
C5,-0.0430,0.0443,-0.0245,-26,24,-24
C6,0.0340,-0.0547,0.0239,5,-23,19
C7,0.1641,-0.0384,0.0882,36,25,17
C8,0.2363,-0.1512,0.1279,-19,-3,-4
C9,0.3603,-0.1360,0.1886,-14,-6,-9
N10,0.4174,-0.0180,0.2126,10,23,7
C11,0.3480,0.0901,0.1748,19,-2,17
C12,0.2238,0.0856,0.1138,-26,-35,-19
H13,-0.5137,0.0086,-0.2647,45,-35,-68
H14,-0.3477,-0.0761,-0.2811,-1505,1439,1408
H15,-0.4359,-0.0543,-0.1174,82,-45,-58
H16,-0.2068,0.2278,-0.1274,-11,-16,-3
H17,-0.2066,-0.0791,-0.0964,-5,3,-1
H18,-0.0093,0.1472,-0.0174,0,-7,-1
H19,-0.0015,-0.1568,0.0152,1,-3,-8
H20,0.1960,-0.2502,0.1114,4,6,1
H21,0.4165,-0.2232,0.2194,3,-6,1
H22,0.3947,0.1856,0.1950,1,-2,-3
H23,0.1748,0.1780,0.0871,-3,11,-2

## C[S@](=O)[C@@H](O)/C=C/C(N)=O

atom,x (nm),y (nm),z (nm),Fx (kJ/mol/nm),Fy (kJ/mol/nm),Fz (kJ/mol/nm)
C1,-0.3445,-0.0143,0.0634,67,-136,-3454
S2,-0.2019,0.0776,0.0049,-23,-10,-61
O3,-0.2003,0.0600,-0.1435,22,18,-2
C4,-0.0743,-0.0490,0.0567,9,10,-2
O5,-0.0823,-0.1503,-0.0375,6,-24,11
C6,0.0575,0.0202,0.0641,22,-7,-21
C7,0.1584,-0.0045,-0.0191,-15,5,9
C8,0.2860,0.0711,-0.0050,-9,1,0
N9,0.3803,0.0394,-0.0976,5,-37,-37
O10,0.3052,0.1536,0.0823,-1,4,7
H11,-0.3467,-0.0108,0.1634,-76,126,3636
H12,-0.3372,-0.1166,0.0271,-1,16,-60
H13,-0.4322,0.0348,0.0221,6,-4,-64
H14,-0.1044,-0.0866,0.1546,-8,-3,11
H15,-0.1110,-0.1063,-0.1201,-6,10,-12
H16,0.0705,0.0958,0.1408,-3,3,7
H17,0.1488,-0.0798,-0.0962,5,3,3
H18,0.3612,-0.0241,-0.1727,8,26,27
H19,0.4671,0.0897,-0.0963,-9,2,1

## O=N[C@H](CCO)Cc1cccs1

atom,x (nm),y (nm),z (nm),Fx (kJ/mol/nm),Fy (kJ/mol/nm),Fz (kJ/mol/nm)
O1,-0.0745,-0.2737,-0.0563,6,19,-28
N2,0.0249,-0.2196,-0.0981,-113,-36,-13
C3,0.0888,-0.1235,-0.0031,-5188,2311,-839
C4,0.0152,-0.1087,0.1284,-86,61,7
C5,0.0889,-0.0187,0.2253,-27,-3,9
O6,0.2211,-0.0693,0.2404,15,-1,-9
C7,0.1100,0.0061,-0.0825,-91,51,-25
C8,-0.0170,0.0803,-0.1114,35,37,16
C9,-0.1160,0.0478,-0.2001,-18,-31,-46
C10,-0.2241,0.1402,-0.1995,-4,-15,-6
C11,-0.2056,0.2417,-0.1102,-17,16,6
S12,-0.0570,0.2248,-0.0270,15,-5,7
H13,0.1757,-0.1622,0.0113,5469,-2391,919
H14,-0.0846,-0.0684,0.1109,-8,-5,10
H15,0.0026,-0.2072,0.1733,7,-1,-2
H16,0.0913,0.0842,0.1884,0,-5,2
H17,0.0365,-0.0185,0.3213,1,4,-6
H18,0.2666,-0.0167,0.3064,-4,-11,-15
H19,0.1587,-0.0198,-0.1766,4,-4,-1
H20,0.1795,0.0693,-0.0272,-3,-8,2
H21,-0.1111,-0.0393,-0.2639,-3,19,10
H22,-0.3112,0.1318,-0.2627,4,3,3
H23,-0.2704,0.3251,-0.0894,2,-6,-1